**Reaction energies, computed (isolated molecules, 298.15 K, ±3 kJ/mol)**

reaction: type, heat of reaction (kJ/mol), Gibbs energy of reaction (kJ/mol)
NC(=O)N1CCOC(Br)C1 + Cl (hydrogen chloride) = NC(=O)N1CCOC(Cl)C1 + Br (hydrogen bromide): exchange of bromine for chlorine, 8, 8
NC(=O)N1CCOC(Br)C1 + ClCl (chlorine) = NC(=O)N1CC(Br)OCC1Cl + Cl (hydrogen chloride): chlorination of a saturated carbon, -129, -127
NC(=O)N1CCOC(Br)C1 = NC(=O)N1C=COCC1 + Br (hydrogen bromide): loss of hydrogen bromide, 55, 7
NC(=O)N1CCOC(Br)C1 + N (ammonia) = NC(=O)N1CCOC(N)C1 + Br (hydrogen bromide): exchange of bromine for amino, 1, 2
NC(=O)N1CCOC(C(F)(F)F)C1 + ClCl (chlorine) = NC(=O)N1CCOC(C(F)(F)F)C1Cl + Cl (hydrogen chloride): chlorination of a saturated carbon, -123, -120
NC(=O)N1CCOC(C(F)(F)F)C1 + ClCl (chlorine) = NC(=O)N1CCOC(Cl)(C(F)(F)F)C1 + Cl (hydrogen chloride): chlorination of a saturated carbon, -126, -121
NC(=O)N1CCOC(C(F)(F)F)C1 + C (methane) = CC1CN(C(N)=O)CCO1 + FC(F)F (fluoroform): exchange of groups with methane, 15, 8
NC(=O)N1CCOC(C(F)(F)F)C1 + O (water) = N (ammonia) + O=C(O)N1CCOC(C(F)(F)F)C1: hydrolysis of the C(=O)-N bond, -6, -7